**Acidities, calculated (isolated molecules, 298.15 K, ±1.9 kJ/mol)**

CC(C)(C)COB(O)O

ion formed          atom  deprotonation enthalpy (kJ/mol)
CC(C)(C)COB([O-])O  O     1492.2

CSC=C(C)CC(C)=O

ion formed            atom  deprotonation enthalpy (kJ/mol)
CSC=C(C)[CH-]C(C)=O   C     1462.7
[CH2-]C(=O)CC(C)=CSC  C     1520.6

NCc1cc(N)[nH]n1

ion formed           atom  deprotonation enthalpy (kJ/mol)
NCc1cc(N)[n-]n1      N     1464.4
[NH-]c1cc(CN)n[nH]1  N     1499.3
[NH-]Cc1cc(N)[nH]n1  N     1654.7

NCCCC1CC1

ion formed     atom  deprotonation enthalpy (kJ/mol)
[NH-]CCCC1CC1  N     1649.2

OCC1CCN(S)C1

ion formed       atom  deprotonation enthalpy (kJ/mol)
OCC1CCN([S-])C1  S     1442.7
[O-]CC1CCN(S)C1  O     1538.2